# Enthalpies of isomers, computed (isolated molecules, 298.15 K)

## C13H25N3O2 (±0.012 eV)

{"isomer": "CC[C@H]1C[C@H](NC(=O)N2CCCCCNC2)CO1", "relative_enthalpy_ev": 0.000}
{"isomer": "CC[C@H]1C[C@@H](NC(=O)N2CCCCCNC2)CO1", "relative_enthalpy_ev": 0.046}

## C5H7BrN2O3 (±0.02 eV)

{"isomer": "CC(=O)N/C=N\\OC(=O)CBr", "relative_enthalpy_ev": 0.000}
{"isomer": "CC(=O)NCC(=O)O/N=C\\Br", "relative_enthalpy_ev": 0.283}
{"isomer": "O=C1C[C@H](Br)CCN1[N+](=O)[O-]", "relative_enthalpy_ev": 2.152}
{"isomer": "O=C1C[C@H]([N+](=O)[O-])CCN1Br", "relative_enthalpy_ev": 2.174}

## C12H11FS (±0.03 eV)

{"isomer": "CCc1ccc(-c2ccc(F)cc2)s1", "relative_enthalpy_ev": 0.000}
{"isomer": "Fc1ccc(CCc2cccs2)cc1", "relative_enthalpy_ev": 0.143}
{"isomer": "C[C@H](c1cccs1)c1ccccc1F", "relative_enthalpy_ev": 0.175}
{"isomer": "Fc1ccc(/C=C/C=C/C=C\\S)cc1", "relative_enthalpy_ev": 1.297}

## C5H8O3 (±0.008 eV)

{"isomer": "O=CC[C@H](O)[C@H]1CO1", "relative_enthalpy_ev": 0.000}
{"isomer": "O=CC[C@H](O)[C@@H]1CO1", "relative_enthalpy_ev": 0.018}

## C6H12N2O (±0.008 eV)

{"isomer": "CC(=O)N/C(C)=C\\CN", "relative_enthalpy_ev": 0.000}
{"isomer": "CC(=O)N/C(C)=C/CN", "relative_enthalpy_ev": 0.186}

## C17H24BrN (±0.013 eV)

{"isomer": "Brc1cccnc1CC[C@H]1CC[C@@H]2CCCCC[C@@H]21", "relative_enthalpy_ev": 0.000}
{"isomer": "Brc1cccnc1CC[C@H]1CC[C@H]2CCCCC[C@H]12", "relative_enthalpy_ev": 0.049}
{"isomer": "Brc1cccnc1CC[C@H]1CC[C@H]2CCCCC[C@@H]12", "relative_enthalpy_ev": 0.102}
{"isomer": "Brc1cccnc1CC[C@H]1CC[C@@H]2CCCCC[C@H]21", "relative_enthalpy_ev": 0.131}

## C15H14ClN (±0.012 eV)

{"isomer": "Nc1ccc([C@H]2C[C@@H]2c2ccc(Cl)cc2)cc1", "relative_enthalpy_ev": 0.000}
{"isomer": "Nc1ccc([C@H]2C[C@H]2c2ccc(Cl)cc2)cc1", "relative_enthalpy_ev": 0.021}

## C7H9FN2 (±0.009 eV)

{"isomer": "C=C[C@H](C#N)N/C=C/CF", "relative_enthalpy_ev": 0.000}
{"isomer": "C=C[C@H](C#N)N/C=C\\CF", "relative_enthalpy_ev": 0.021}